A distorted molecule: computed positions (Å), relaxed positions (Å), forces (eV/Å, ±0.009) and work on the way back, half of force times distance (eV); atoms in the order of the SMILES, hydrogens last

C=CC[C@@H]1CC[C@@H]1CN

atom  x (Å)   y (Å)   z (Å)   x0 (Å)  y0 (Å)  z0 (Å)  Fx (eV/Å)  Fy (eV/Å)  Fz (eV/Å)  work (eV)
C1    1.685   2.818   1.157   1.554   2.801   1.273   0.602      3.869      6.480      0.304
C2    1.319   2.131   0.164   1.329   2.120   0.151   0.080      -1.790     -5.307     0.045
C3    1.028   0.697   0.130   0.976   0.668   0.091   -4.438     -1.414     1.308      0.110
C4    -0.506  0.356   -0.442  -0.415  0.458   -0.500  4.960      4.549      -5.263     0.610
C5    -1.525  0.688   0.532   -1.550  0.811   0.490   -3.536     1.153      -2.443     0.166
C6    -1.534  -0.845  0.719   -1.654  -0.687  0.855   -8.903     2.509      11.387     1.507
C7    -0.880  -1.086  -0.395  -0.913  -1.013  -0.458  2.433      -3.440     -10.180    0.155
C8    0.145   -2.297  -0.414  0.081   -2.149  -0.471  -0.236     2.550      -0.660     0.215
N9    0.788   -2.275  -1.756  0.775   -2.196  -1.758  0.579      -2.128     -1.588     -0.086
H10   1.665   2.390   2.198   1.513   2.316   2.240   -0.020     0.043      -1.127     -0.024
H11   1.830   3.942   1.290   1.793   3.855   1.256   0.133      -1.635     -1.135     0.088
H12   1.474   2.529   -0.872  1.377   2.640   -0.800  -0.646     0.025      0.891      0.065
H13   1.698   0.130   -0.426  1.699   0.133   -0.530  1.259      -0.879     -1.025     0.053
H14   0.840   0.207   1.127   1.026   0.244   1.098   1.077      0.767      -0.407     0.120
H15   -0.658  1.111   -1.695  -0.464  0.939   -1.477  0.669      -2.368     3.360      0.635
H16   -1.388  1.427   1.242   -1.301  1.512   1.286   0.993      0.905      1.981      0.125
H17   -2.422  1.206   -0.061  -2.445  1.160   -0.023  1.155      -1.842     1.192      0.052
H18   -2.671  -1.037  1.010   -2.647  -1.109  0.995   2.058      -0.895     -1.211     0.066
H19   -1.106  -1.018  1.726   -1.043  -0.935  1.723   0.617      -0.430     -0.704     0.003
H20   -1.774  -1.247  -1.399  -1.641  -1.163  -1.261  2.690      0.108      2.704      0.370
H21   -0.581  -3.076  -0.232  -0.445  -3.079  -0.219  0.550      -1.089     0.352      0.041
H22   0.941   -2.135  0.428   0.829   -1.989  0.307   -1.522     -0.572     -1.614     0.141
H23   1.548   -3.056  -1.891  1.451   -2.949  -1.769  -2.178     1.878      0.480      0.235
H24   0.086   -2.380  -2.595  0.115   -2.392  -2.499  1.622      0.128      2.528      0.144

Sum of the work: 5.140 eV. Energy above the relaxed shape: 5.514 eV